## Isomers of C7H11NS, calculated (isolated molecules, 298.15 K, machine-learned potential, ±0.8 kJ/mol)

isomer: ΔH relative to the lowest isomer listed (kJ/mol)
NC[C@H]1C=C[C@@H](S)C=C1: 0.0
NC[C@H]1C=C[C@H](S)C=C1: 0.5